# Computed isomers (isolated molecules, 298.15 K)

## C12H19NO4 (±1.1 kJ/mol)

isomer: enthalpy above the lowest of these (kJ/mol)
CC(=O)N[C@H]1CCC[C@]2(O)COC[C@H](C=O)[C@@H]12: 0.0
CC(=O)N[C@H]1CCC[C@@]2(O)COC[C@H](C=O)[C@H]12: 6.3
CC(=O)N[C@H]1CCC[C@]2(O)COC[C@@H](C=O)[C@H]12: 7.0
CC(=O)N[C@H]1CCC[C@@]2(O)COC[C@H](C=O)[C@@H]12: 18.3

## C7H13NO4S (±2 kJ/mol)

CS(=O)(=O)[C@H](CC=O)CCC(N)=O: 0.0
CN(C[S@](C)=O)C(=O)CCC(=O)O: 14.0
CO/C(CCC(=O)O)=N/C[S@](C)=O: 78.8
CN(C)[C@H]1C[C@H](S(C)(=O)=O)OC1=O: 80.0
CS(=O)(=O)[C@H](N)C(=O)OCC1CC1: 119.7
CN(CS(C)(=O)=O)C(=O)C[C@H]1CO1: 156.1
CS[C@H](CC[N+](=O)[O-])COC(C)=O: 238.3
CS(=O)(=O)[C@H]1CCCC[C@@H]1[N+](=O)[O-]: 262.0

## C14H19F (±1 kJ/mol)

C[C@H]1C[C@@H](Cc2ccccc2)CC[C@@H]1F: 0.0
C[C@H]1C[C@@H](Cc2ccccc2)CC[C@H]1F: 1.0
C[C@H]1C[C@H](Cc2ccccc2)CC[C@@H]1F: 5.7
C[C@H]1C[C@H](Cc2ccccc2)CC[C@H]1F: 7.5

## C8H7FN2O2 (±1 kJ/mol)

CC(=O)c1cc(F)ncc1/C=N/O: 0.0
CC(=O)c1cc(F)ncc1/C=N\O: 6.8